# Electron affinities of radicals (calculated, gas phase, 298.15 K, machine-learned potential, ±0.5 kcal/mol)

radical: anion | electron affinity (kcal/mol)
CCc1ccc([NH])cn1: CCc1ccc([NH-])cn1 | 41.2
C=Cc1ccc([NH])nc1: C=Cc1ccc([NH-])nc1 | 50.9
C=Cc1ccc([O])cn1: C=Cc1ccc([O-])cn1 | 59.1
C=Cc1ccc([O])nc1: C=Cc1ccc([O-])nc1 | 63.9
C#Cc1ccc([S])nc1: C#Cc1ccc([S-])nc1 | 65.7
C#Cc1ccc([O])nc1: C#Cc1ccc([O-])nc1 | 68.5
[C]#Cc1ccc(O)nc1: [C-]#Cc1ccc(O)nc1 | 75.4
[C]#Cc1ccc(S)nc1: [C-]#Cc1ccc(S)nc1 | 78.9
[C]#Cc1ccc(F)nc1: [C-]#Cc1ccc(F)nc1 | 80.9